# Computed conformers (isolated molecules, atoms numbered as in the SMILES, hydrogens last, ±0.004 eV)

## CO[C@@H]1c2nn[nH]c2[C@@H]2C[C@@H](NN)CCCC[C@H]12

conformer	shape	ΔE (eV)
1	C1-O2-C3-C4 -71°; C10-C11-N12-N13 -70°; C11-N12-N13-H29 -82°	0.000
2	C1-O2-C3-C4 -71°; C10-C11-N12-N13 -76°; C11-N12-N13-H29 87°	0.010
3	C1-O2-C3-C4 -71°; C10-C11-N12-N13 -167°; C11-N12-N13-H29 -88°	0.026
4	C1-O2-C3-C4 -70°; C10-C11-N12-N13 -73°; C11-N12-N13-H29 -90°	0.038
5	C1-O2-C3-C4 -71°; C10-C11-N12-N13 -169°; C11-N12-N13-H29 87°	0.061

## CO[C@@H]1c2nn[nH]c2[C@H]2C[C@@H](NN)CCCC[C@H]21

conformer	shape	ΔE (eV)
1	C1-O2-C3-C4 -72°; C10-C11-N12-N13 -73°; C11-N12-N13-H29 -29°	0.000
2	C1-O2-C3-C4 -72°; C10-C11-N12-N13 -58°; C11-N12-N13-H29 96°	0.014
3	C1-O2-C3-C4 37°; C10-C11-N12-N13 -73°; C11-N12-N13-H29 -29°	0.089
4	C1-O2-C3-C4 -69°; C10-C11-N12-N13 -66°; C11-N12-N13-H29 159°	0.110

## CO[C@@H]1c2nnc(F)nc2C[C@@](N)(NO)[C@@H]1N

conformer	shape	ΔE (eV)
1	C1-O2-C3-C4 -81°; C11-C12-N13-H24 50°; C11-C12-N14-O15 65°; C12-N14-O15-H27 -131°; C12-C16-N17-H29 -76°; hydrogen bond N13-H···O2 2.09 Å	0.000
2	C1-O2-C3-C4 -90°; C11-C12-N13-H24 47°; C11-C12-N14-O15 -171°; C12-N14-O15-H27 -126°; C12-C16-N17-H29 62°	0.003
3	C1-O2-C3-C4 -80°; C11-C12-N13-H24 58°; C11-C12-N14-O15 -70°; C12-N14-O15-H27 127°; C12-C16-N17-H29 -70°; hydrogen bond N13-H···O2 2.17 Å	0.030
4	C1-O2-C3-C4 -82°; C11-C12-N13-H24 -177°; C11-C12-N14-O15 51°; C12-N14-O15-H27 127°; C12-C16-N17-H29 41°	0.039
5	C1-O2-C3-C4 -74°; C11-C12-N13-H24 -179°; C11-C12-N14-O15 67°; C12-N14-O15-H27 -123°; C12-C16-N17-H29 -82°	0.059

## CO[C@@H]1c2nnc(F)nc2C[C@@](N)(NO)[C@H]1N

conformer	shape	ΔE (eV)
1	C1-O2-C3-C4 -92°; C11-C12-N13-H24 2°; C11-C12-N14-O15 -172°; C12-N14-O15-H27 47°; C12-C16-N17-H29 69°; hydrogen bond O15-H···N13 2.12 Å	0.000
2	C1-O2-C3-C4 -91°; C11-C12-N13-H24 63°; C11-C12-N14-O15 54°; C12-N14-O15-H27 -128°; C12-C16-N17-H29 -61°	0.038
3	C1-O2-C3-C4 -92°; C11-C12-N13-H24 -57°; C11-C12-N14-O15 -179°; C12-N14-O15-H27 -140°; C12-C16-N17-H29 -175°; hydrogen bond N17-H···O15 2.24 Å	0.076
4	C1-O2-C3-C4 59°; C11-C12-N13-H24 40°; C11-C12-N14-O15 -166°; C12-N14-O15-H27 -63°; C12-C16-N17-H29 -76°; hydrogen bond O15-H···N17 2.00 Å	0.088
5	C1-O2-C3-C4 -91°; C11-C12-N13-H24 39°; C11-C12-N14-O15 -76°; C12-N14-O15-H27 -66°; C12-C16-N17-H29 -61°	0.120